Reaction thermochemistry, computed (isolated molecules, 298.15 K, ±0.03 eV)

reaction: type | heat of reaction (eV) | ΔG (eV)
CS(=O)C(C#N)CBr + ClCl (chlorine) -> CS(=O)C(C#N)C(Cl)Br + Cl (hydrogen chloride): chlorination of a saturated carbon | -1.051 | -1.013
CS(=O)C(C#N)CBr -> C=C(C#N)S(C)=O + Br (hydrogen bromide): loss of hydrogen bromide | 0.577 | 0.134
CS(=O)C(C#N)CBr + N (ammonia) -> CS(=O)C(C#N)CN + Br (hydrogen bromide): exchange of bromine for amino | 0.062 | 0.092
CS(=O)C(C#N)CBr + O (water) -> CS(=O)C(CBr)C(N)=O: addition of water to the C≡N bond | -1.038 | -0.511
CS(=O)(=O)C1CCC(C(N)=O)C(CO)C1 + C (methane) -> CC1CCC(S(C)(=O)=O)CC1CO + NC=O (formamide): exchange of groups with methane | 0.450 | 0.315
CS(=O)(=O)C1CCC(C(N)=O)C(CO)C1 + ClCl (chlorine) -> CS(=O)(=O)C1CCC(C(N)=O)C(C(O)Cl)C1 + Cl (hydrogen chloride): chlorination of a saturated carbon | -1.495 | -1.453
CS(=O)(=O)C1CCC(C(N)=O)C(CO)C1 + C (methane) -> CC1CC(S(C)(=O)=O)CCC1C(N)=O + CO (methanol): exchange of groups with methane | 0.293 | 0.160
CS(=O)(=O)C1CCC(C(N)=O)C(CO)C1 + O (water) -> CS(=O)(=O)C1CCC(C(=O)O)C(CO)C1 + N (ammonia): hydrolysis of the C(=O)-N bond | 0.110 | 0.117